## Heats of reaction (computed, gas phase, 298.15 K, ±3 kJ/mol)

reaction,type,heat of reaction (kJ/mol),Gibbs energy of reaction (kJ/mol)
COC(=O)c1ccc(Br)nc1 + C ⇌ COC=O + Cc1ccc(Br)nc1,exchange of groups with methane,36.8,25.3
COC(=O)c1ccc(Br)nc1 + ClCl ⇌ O=C(OCCl)c1ccc(Br)nc1 + Cl,chlorination of a saturated carbon,-115.4,-111.4
COC(=O)c1ccc(C(=O)O)cn1 + O[N+](=O)[O-] ⇌ COC(=O)c1ncc(C(=O)O)cc1[N+](=O)[O-] + O,nitration of the aromatic ring with nitric acid,-88.6,-82.3
COC(=O)c1ccc(C(=O)O)nc1 + CN ⇌ CNC(=O)c1ccc(C(=O)OC)cn1 + O,condensation of the acid with methylamine,-41.7,-40.1
COC(=O)c1ccc(C(=O)O)nc1 + ClCl ⇌ COC(=O)c1cnc(C(=O)O)cc1Cl + Cl,chlorination of the aromatic ring,-98.6,-96.2
COC(=O)c1ccc(C(=O)OC)nc1 + O[N+](=O)[O-] ⇌ COC(=O)c1cc([N+](=O)[O-])c(C(=O)OC)cn1 + O,nitration of the aromatic ring with nitric acid,-87.6,-81.5
COC(=O)c1ccc(C(=O)OC)nc1 + O ⇌ CO + COC(=O)c1ccc(C(=O)O)nc1,hydrolysis of the C(=O)-O bond,7.6,3.9
COC(=O)c1ccc(C(C)(C)C)nc1 + O[N+](=O)[O-] ⇌ COC(=O)c1cnc(C(C)(C)C)cc1[N+](=O)[O-] + O,nitration of the aromatic ring with nitric acid,-90.7,-84.2
COC(=O)c1ccc(C(C)(C)C)nc1 + O ⇌ CC(C)(C)c1ccc(C(=O)O)cn1 + CO,hydrolysis of the C(=O)-O bond,21.1,15.8
COC(=O)c1ccc(C(C)=O)cn1 + NO ⇌ COC(=O)c1ccc(C(C)=NO)cn1 + O,oxime formation,-44.1,-38.8
COC(=O)c1ccc(C(C)=O)cn1 + ClCl ⇌ COC(=O)c1ccc(C(C)=O)c(Cl)n1 + Cl,chlorination of the aromatic ring,-111.2,-107.8
COC(=O)c1ccc(C(F)(F)F)nc1 + O[N+](=O)[O-] ⇌ COC(=O)c1cnc(C(F)(F)F)cc1[N+](=O)[O-] + O,nitration of the aromatic ring with nitric acid,-83.4,-77.1
COC(=O)c1ccc(C(F)(F)F)nc1 + ClCl ⇌ COC(=O)c1cnc(C(F)(F)F)c(Cl)c1 + Cl,chlorination of the aromatic ring,-100.6,-97.6
COC(=O)c1ccc(C)cn1 + ClCl ⇌ Cc1ccc(C(=O)OCCl)nc1 + Cl,chlorination of a saturated carbon,-117.9,-114.4
COC(=O)c1ccc(C)nc1 + ClCl ⇌ COC(=O)c1ccc(C)nc1Cl + Cl,chlorination of the aromatic ring,-107.7,-104.9
COC(=O)c1ccc(C)nc1 + ClCl ⇌ Cc1ccc(C(=O)OCCl)cn1 + Cl,chlorination of a saturated carbon,-110.5,-108.3
COC(=O)c1ccc(C2CC2)nc1 + [H][H] ⇌ CCCc1ccc(C(=O)OC)cn1,opening of the three-membered ring with hydrogen,-142.8,-110.8
COC(=O)c1ccc(C2CC2)nc1 + O ⇌ CO + O=C(O)c1ccc(C2CC2)nc1,hydrolysis of the C(=O)-O bond,19.9,14.7
COC(=O)c1ccc(C=O)nc1 + O[N+](=O)[O-] ⇌ COC(=O)c1ccc(C=O)nc1[N+](=O)[O-] + O,nitration of the aromatic ring with nitric acid,-92.8,-87.3
COC(=O)c1ccc(C=O)nc1 + ClCl ⇌ COC(=O)c1cnc(C=O)c(Cl)c1 + Cl,chlorination of the aromatic ring,-98.7,-96.7
COC(=O)c1ccc(CN)nc1 + ClCl ⇌ COC(=O)c1ccc(C(N)Cl)nc1 + Cl,chlorination of a saturated carbon,-143.9,-139.8
COC(=O)c1ccc(CN)nc1 + O[N+](=O)[O-] ⇌ COC(=O)c1cnc(CN)c([N+](=O)[O-])c1 + O,nitration of the aromatic ring with nitric acid,-106.5,-98.4